**Proton affinities (calculated, gas phase, 298.15 K, ±2 kJ/mol)**

CN(Cc1ccccc1)C(=O)CCl

| ion formed | atom | proton affinity (kJ/mol) |
| --- | --- | --- |
| CN(Cc1ccccc1)C(=[OH+])CCl | O | 908.9 |

CC(=O)OC1CCCCC1O

| ion formed | atom | proton affinity (kJ/mol) |
| --- | --- | --- |
| CC(=[OH+])OC1CCCCC1O | O | 889.4 |
| CC(=O)[OH+]C1CCCCC1O | O | 800.4 |

CN(C)c1cc2cccc(N)c2[nH]1

| ion formed | atom | proton affinity (kJ/mol) |
| --- | --- | --- |
| C[NH+](C)c1cc2cccc(N)c2[nH]1 | N | 919.8 |
| CN(C)c1cc2cccc([NH3+])c2[nH]1 | N | 902.0 |

C=CCC(=O)CSC

| ion formed | atom | proton affinity (kJ/mol) |
| --- | --- | --- |
| C=CCC(=[OH+])CSC | O | 862.9 |
| C=CCC(=O)C[SH+]C | S | 848.6 |

N#CC1CCN(C=O)C(=O)C1

| ion formed | atom | proton affinity (kJ/mol) |
| --- | --- | --- |
| N#CC1CCN(C=O)C(=[OH+])C1 | O | 846.1 |
| N#CC1CCN(C=[OH+])C(=O)C1 | O | 837.4 |
| [NH+]#CC1CCN(C=O)C(=O)C1 | N | 767.8 |